**Reaction enthalpies from bond strengths, calculated (isolated molecules, 298.15 K, bond dissociation enthalpies in kJ/mol, ±2 kJ/mol)**

CNCC(=O)O + hydrogen ([H][H]) -> acetic acid (CC(=O)O) + methylamine (CN): ΔH -65 kJ/mol
  broken: C-N in CNCC(=O)O 329, H-H in hydrogen ([H][H]) 435
  formed: C-H in acetic acid (CC(=O)O) 413, N-H in methylamine (CN) 416

N#CC[N+](=O)[O-] + hydrogen ([H][H]) -> O=[NH+][O-] + acetonitrile (CC#N): ΔH -78 kJ/mol
  broken: N-C in N#CC[N+](=O)[O-] 184, H-H in hydrogen ([H][H]) 435
  formed: N-H in O=[NH+][O-] 294, C-H in acetonitrile (CC#N) 403

OB(O)c1cnsn1 + ammonia (N) -> NB(O)O + c1cnsn1: ΔH -79 kJ/mol
  broken: B-C in OB(O)c1cnsn1 485, N-H in ammonia (N) 449
  formed: B-N in NB(O)O 539, C-H in c1cnsn1 474

C#CC=CCC(N)=O + chlorine (ClCl) -> hydrogen chloride (Cl) + C#CC=CC(Cl)C(N)=O: ΔH -109 kJ/mol
  broken: H-C in C#CC=CCC(N)=O 335, Cl-Cl in chlorine (ClCl) 242
  formed: H-Cl in hydrogen chloride (Cl) 431, C-Cl in C#CC=CC(Cl)C(N)=O 255

CC(C)(Br)CBr + ammonia (N) -> NBr + CC(C)(C)Br: ΔH 102 kJ/mol
  broken: Br-C in CC(C)(Br)CBr 289, N-H in ammonia (N) 449
  formed: Br-N in NBr 218, C-H in CC(C)(C)Br 418

COCCC=C[N+](=O)[O-] + water (O) -> COCO + CC=C[N+](=O)[O-]: ΔH 23 kJ/mol
  broken: C-C in COCCC=C[N+](=O)[O-] 299, O-H in water (O) 496
  formed: C-O in COCO 409, C-H in CC=C[N+](=O)[O-] 363

CC1CC1OC(F)(F)F + hydrogen chloride (Cl) -> chloromethane (CCl) + trifluoromethoxycyclopropane (FC(F)(F)OC1CC1): ΔH 40 kJ/mol
  broken: C-C in CC1CC1OC(F)(F)F 416, Cl-H in hydrogen chloride (Cl) 431
  formed: C-Cl in chloromethane (CCl) 350, C-H in trifluoromethoxycyclopropane (FC(F)(F)OC1CC1) 457